**Enthalpies of isomers (calculated, isolated molecules, 298.15 K)**

C9H10O3 (±0.01 eV)

isomer,ΔH relative to the lowest isomer listed (eV)
C#CC/C=C/C(=O)CCC(=O)O,0.000
C#CC/C=C\C(=O)CCC(=O)O,0.085

C13H14N2O2 (±0.012 eV)

isomer,ΔH relative to the lowest isomer listed (eV)
NC[C@H]1C=C[C@H](c2ccc([N+](=O)[O-])cc2)C=C1,0.006
NC[C@H]1C=C[C@@H](c2ccc([N+](=O)[O-])cc2)C=C1,0.000

C5H12N2O2 (±0.018 eV)

isomer,ΔH relative to the lowest isomer listed (eV)
CC[C@@H](CN)C[N+](=O)[O-],3.088
NCC[C@@H](N)CC(=O)O,0.006
NC[C@@H](CO)CC(N)=O,0.000
CN(CN)C(=O)CCO,0.494

C13H25NO2 (±0.011 eV)

isomer,ΔH relative to the lowest isomer listed (eV)
OCC[C@@]12CCCC[C@H]1CCC[C@@H](CO)N2,0.085
OCC[C@@]12CCCC[C@@H]1CCC[C@H](CO)N2,0.000
OCC[C@@]12CCCC[C@@H]1CCC[C@@H](CO)N2,0.129
OCC[C@@]12CCCC[C@H]1CCC[C@H](CO)N2,0.119

C8H16O3 (±0.02 eV)

isomer,ΔH relative to the lowest isomer listed (eV)
CC(=O)O[C@@H](CO)C(C)(C)C,0.000
CC[C@@H](CCCO)OC(C)=O,0.086

C7H10ClFO (±0.009 eV)

isomer,ΔH relative to the lowest isomer listed (eV)
C=C[C@@H](CCl)OC/C=C/F,0.000
C=C[C@@H](CCl)OC/C=C\F,0.022